## Bond dissociation enthalpies, computed (gas phase, 298.15 K, ±0.5 kcal/mol)

### CC#CCCCO

bond: radicals formed | bond dissociation enthalpy (kcal/mol)
C-C: [CH2]C#CC + [CH2]CO | 79.0
C-H: CC#C[CH]CCO + hydrogen atom, [H] | 87.9
C-C: [CH2]CC#CC + [CH2]O | 88.1
C-H: [CH2]C#CCCCO + hydrogen atom, [H] | 91.0
C-H: CC#CCC[CH]O + hydrogen atom, [H] | 93.9
C-O: [CH2]CCC#CC + hydroxyl radical, [OH] | 94.9
C-H: CC#CC[CH]CO + hydrogen atom, [H] | 100.6
O-H: CC#CCCC[O] + hydrogen atom, [H] | 105.1
C-C: methyl radical, [CH3] + [C]#CCCCO | 125.1
C-C: [C]#CC + [CH2]CCO | 125.2

### CC#CCCC[N+](=O)[O-]

C-N: [CH2]CCC#CC + O=[N+][O-] | 62.7
C-C: [CH2]C#CC + [CH2]C[N+](=O)[O-] | 80.0
C-H: CC#C[CH]CC[N+](=O)[O-] + hydrogen atom, [H] | 89.2
C-H: [CH2]C#CCCC[N+](=O)[O-] + hydrogen atom, [H] | 91.2
C-C: [CH2]CC#CC + [CH2][N+](=O)[O-] | 92.1
C-H: CC#CCC[CH][N+](=O)[O-] + hydrogen atom, [H] | 97.0
C-H: CC#CC[CH]C[N+](=O)[O-] + hydrogen atom, [H] | 100.0
C-C: [C]#CC + [CH2]CC[N+](=O)[O-] | 125.1
C-C: methyl radical, [CH3] + [C]#CCCC[N+](=O)[O-] | 125.7

### CC(=O)CCCF

C-C: acetyl radical, C[C]=O + [CH2]CCF | 84.6
C-C: methyl radical, [CH3] + O=[C]CCCF | 85.1
C-C: [CH2]C(C)=O + [CH2]CF | 85.8
C-C: [CH2]CC(C)=O + [CH2]F | 92.8
C-H: CC(=O)[CH]CCF + hydrogen atom, [H] | 92.8
C-H: [CH2]C(=O)CCCF + hydrogen atom, [H] | 96.4
C-H: CC(=O)CC[CH]F + hydrogen atom, [H] | 100.0
C-H: CC(=O)C[CH]CF + hydrogen atom, [H] | 100.9
C-F: [CH2]CCC(C)=O + fluorine atom, [F] | 114.0

### CC(=O)NCCCCN

C-C: [CH2]CCNC(C)=O + [CH2]N | 83.0
C-C: [CH2]NC(C)=O + [CH2]CCN | 84.2
C-N: [CH2]CCCNC(C)=O + amino radical, [NH2] | 86.5
C-C: methyl radical, [CH3] + NCCCCN[C]=O | 87.3
C-H: CC(=O)NCCC[CH]N + hydrogen atom, [H] | 90.1
C-H: CC(=O)N[CH]CCCN + hydrogen atom, [H] | 90.6
C-C: [CH2]CNC(C)=O + [CH2]CN | 91.1
C-N: CC([NH])=O + [CH2]CCCN | 97.1
C-N: acetyl radical, C[C]=O + [NH]CCCCN | 97.3
C-H: CC(=O)NCC[CH]CN + hydrogen atom, [H] | 98.1
C-H: CC(=O)NC[CH]CCN + hydrogen atom, [H] | 98.2
C-H: [CH2]C(=O)NCCCCN + hydrogen atom, [H] | 98.4
N-H: CC(=O)NCCCC[NH] + hydrogen atom, [H] | 98.5
N-H: CC(=O)[N]CCCCN + hydrogen atom, [H] | 107.6

### CC(=O)NCCCF

C-C: [CH2]NC(C)=O + [CH2]CF | 85.0
C-C: methyl radical, [CH3] + O=[C]NCCCF | 88.4
C-H: CC(=O)N[CH]CCF + hydrogen atom, [H] | 92.5
C-C: [CH2]CNC(C)=O + [CH2]F | 93.4
C-N: acetyl radical, C[C]=O + [NH]CCCF | 96.3
C-N: CC([NH])=O + [CH2]CCF | 96.6
C-H: [CH2]C(=O)NCCCF + hydrogen atom, [H] | 98.9
C-H: CC(=O)NCC[CH]F + hydrogen atom, [H] | 99.7
C-H: CC(=O)NC[CH]CF + hydrogen atom, [H] | 101.2
N-H: CC(=O)[N]CCCF + hydrogen atom, [H] | 107.3
C-F: [CH2]CCNC(C)=O + fluorine atom, [F] | 113.8

### CC(=O)OCCCC=O

C-C: [CH2]COC(C)=O + [CH2]C=O | 84.3
C-C: [CH2]CCOC(C)=O + formyl radical, [CH]=O | 84.4
C-H: CC(=O)OCCC[C]=O + hydrogen atom, [H] | 89.7
C-O: CC([O])=O + [CH2]CCC=O | 89.7
C-C: [CH2]OC(C)=O + [CH2]CC=O | 89.8
C-H: CC(=O)OCC[CH]C=O + hydrogen atom, [H] | 90.6
C-C: methyl radical, [CH3] + O=[C]OCCCC=O | 94.1
C-H: [CH2]C(=O)OCCCC=O + hydrogen atom, [H] | 98.5
C-H: CC(=O)O[CH]CCC=O + hydrogen atom, [H] | 98.6
C-O: acetyl radical, C[C]=O + [O]CCCC=O | 99.4
C-H: CC(=O)OC[CH]CC=O + hydrogen atom, [H] | 99.9

### CC(=O)OCCCCF

C-O: CC([O])=O + [CH2]CCCF | 89.5
C-C: [CH2]OC(C)=O + [CH2]CCF | 89.8
C-C: [CH2]COC(C)=O + [CH2]CF | 91.5
C-C: [CH2]CCOC(C)=O + [CH2]F | 92.4
C-C: methyl radical, [CH3] + O=[C]OCCCCF | 94.0
C-H: CC(=O)O[CH]CCCF + hydrogen atom, [H] | 98.2
C-H: [CH2]C(=O)OCCCCF + hydrogen atom, [H] | 98.5
C-H: CC(=O)OCCC[CH]F + hydrogen atom, [H] | 99.8
C-O: acetyl radical, C[C]=O + [O]CCCCF | 99.8
C-H: CC(=O)OCC[CH]CF + hydrogen atom, [H] | 100.1
C-H: CC(=O)OC[CH]CCF + hydrogen atom, [H] | 100.2
C-F: [CH2]CCCOC(C)=O + fluorine atom, [F] | 113.4

### CC(=O)OCCCCN

C-C: [CH2]CCOC(C)=O + [CH2]N | 82.3
C-N: [CH2]CCCOC(C)=O + amino radical, [NH2] | 85.6
C-C: [CH2]OC(C)=O + [CH2]CCN | 89.6
C-O: CC([O])=O + [CH2]CCCN | 89.6
C-C: [CH2]COC(C)=O + [CH2]CN | 90.6
C-H: CC(=O)OCCC[CH]N + hydrogen atom, [H] | 92.0
C-C: methyl radical, [CH3] + NCCCCO[C]=O | 93.8
C-H: CC(=O)O[CH]CCCN + hydrogen atom, [H] | 98.0
C-H: [CH2]C(=O)OCCCCN + hydrogen atom, [H] | 99.0
N-H: CC(=O)OCCCC[NH] + hydrogen atom, [H] | 99.3
C-H: CC(=O)OCC[CH]CN + hydrogen atom, [H] | 99.4
C-O: acetyl radical, C[C]=O + NCCCC[O] | 99.9
C-H: CC(=O)OC[CH]CCN + hydrogen atom, [H] | 100.1